Conformers, calculated (isolated molecules, atoms numbered as in the SMILES, hydrogens last, from a machine-learned potential, ±0.1 kcal/mol)

CN([C@H]1CCOC1)[C@@H](NO)S(C)(=O)=O

conformer: shape | energy above the lowest (kcal/mol)
1: C1-N2-C3-C4 -82°; C1-N2-C8-N9 152°; N2-C8-N9-O10 -176°; C8-N9-O10-H27 -110°; N2-C8-S11-C12 145° | 0.00
2: C1-N2-C3-C4 74°; C1-N2-C8-N9 -32°; N2-C8-N9-O10 -169°; C8-N9-O10-H27 122°; N2-C8-S11-C12 173° | 0.05
3: C1-N2-C3-C4 81°; C1-N2-C8-N9 161°; N2-C8-N9-O10 -167°; C8-N9-O10-H27 125°; N2-C8-S11-C12 150°; hydrogen bond N9-H···O6 2.04 Å | 2.19
4: C1-N2-C3-C4 -169°; C1-N2-C8-N9 152°; N2-C8-N9-O10 -164°; C8-N9-O10-H27 125°; N2-C8-S11-C12 155° | 2.27
5: C1-N2-C3-C4 -174°; C1-N2-C8-N9 -48°; N2-C8-N9-O10 -160°; C8-N9-O10-H27 128°; N2-C8-S11-C12 31° | 2.44

CN([C@H]1CCO[C@H]1S)[C@@H]1CC[C@H]2CCCN[C@@H]21

1: C1-N2-C3-C4 55°; O6-C7-S8-H27 126°; C1-N2-C9-C10 59°; C11 on C12 equatorial; C9 on C17 equatorial | 0.00
2: C1-N2-C3-C4 55°; O6-C7-S8-H27 139°; C1-N2-C9-C10 49°; C11 on C12 equatorial; C9 on C17 equatorial | 2.26
3: C1-N2-C3-C4 16°; O6-C7-S8-H27 -53°; C1-N2-C9-C10 5°; C11 on C12 equatorial; C9 on C17 equatorial | 4.40
4: C1-N2-C3-C4 36°; O6-C7-S8-H27 -49°; C1-N2-C9-C10 -155°; C11 on C12 equatorial; C9 on C17 equatorial | 4.42
5: C1-N2-C3-C4 -28°; O6-C7-S8-H27 179°; C1-N2-C9-C10 -27°; C11 on C12 equatorial; C9 on C17 equatorial | 6.05